# Ring cut from silver, Ag60, computed

Root-mean-square spreads of the atoms along three axes (Å): as cut 6.6 × 6.2 × 1.0, relaxed 3.8 × 2.7 × 2.0

Energy released: 33.3 eV, error not measured